Bond strengths (computed, isolated molecules, 298.15 K, ±0.6 kcal/mol)

CSc1cccc(C(=O)CC(F)(F)F)c1

bond: radicals formed; bond dissociation enthalpy (kcal/mol)
- C-S: methyl radical, [CH3] + O=C(CC(F)(F)F)c1cccc([S])c1; 68.8
- C-C: CSc1cccc([C]=O)c1 + [CH2]C(F)(F)F; 83.5
- C-S: C[S] + O=C(CC(F)(F)F)c1c[c]ccc1; 87.2
- C-C: [CH2]C(=O)c1cccc(SC)c1 + F[C](F)F; 91.7
- C-H: [CH2]Sc1cccc(C(=O)CC(F)(F)F)c1 + hydrogen atom, [H]; 94.8
- C-H: CSc1cccc(C(=O)[CH]C(F)(F)F)c1 + hydrogen atom, [H]; 98.3
- C-C: CSc1c[c]ccc1 + O=[C]CC(F)(F)F; 98.6
- C-H: CSc1[c]c(C(=O)CC(F)(F)F)ccc1 + hydrogen atom, [H]; 111.7
- C-H: CSc1cc[c]c(C(=O)CC(F)(F)F)c1 + hydrogen atom, [H]; 112.4
- C-H: CSc1c[c]cc(C(=O)CC(F)(F)F)c1 + hydrogen atom, [H]; 113.1
- C-H: CSc1[c]ccc(C(=O)CC(F)(F)F)c1 + hydrogen atom, [H]; 113.6
- C-F: CSc1cccc(C(=O)C[C](F)F)c1 + fluorine atom, [F]; 126.5

CSc1cccc(C(=O)CC(N)=O)c1

- C-S: methyl radical, [CH3] + NC(=O)CC(=O)c1cccc([S])c1; 69.5
- C-C: CSc1cccc([C]=O)c1 + [CH2]C(N)=O; 82.3
- C-C: [CH2]C(=O)c1cccc(SC)c1 + N[C]=O; 82.9
- C-S: C[S] + NC(=O)CC(=O)c1c[c]ccc1; 87.4
- C-H: CSc1cccc(C(=O)[CH]C(N)=O)c1 + hydrogen atom, [H]; 91.8
- C-H: [CH2]Sc1cccc(C(=O)CC(N)=O)c1 + hydrogen atom, [H]; 94.5
- C-C: CSc1c[c]ccc1 + NC(=O)C[C]=O; 100.2
- C-N: CSc1cccc(C(=O)C[C]=O)c1 + amino radical, [NH2]; 102.6
- C-H: CSc1[c]c(C(=O)CC(N)=O)ccc1 + hydrogen atom, [H]; 112.0
- C-H: CSc1c[c]cc(C(=O)CC(N)=O)c1 + hydrogen atom, [H]; 112.7
- C-H: CSc1cc[c]c(C(=O)CC(N)=O)c1 + hydrogen atom, [H]; 113.3
- C-H: CSc1[c]ccc(C(=O)CC(N)=O)c1 + hydrogen atom, [H]; 113.3
- N-H: CSc1cccc(C(=O)CC([NH])=O)c1 + hydrogen atom, [H]; 115.1

CSc1cccc(C(=O)CCN)c1

- C-S: methyl radical, [CH3] + NCCC(=O)c1cccc([S])c1; 68.2
- C-C: [CH2]C(=O)c1cccc(SC)c1 + [CH2]N; 78.3
- C-C: CSc1cccc([C]=O)c1 + [CH2]CN; 86.1
- C-S: C[S] + NCCC(=O)c1c[c]ccc1; 86.8
- C-N: [CH2]CC(=O)c1cccc(SC)c1 + amino radical, [NH2]; 86.9
- C-H: CSc1cccc(C(=O)C[CH]N)c1 + hydrogen atom, [H]; 92.3
- C-H: CSc1cccc(C(=O)[CH]CN)c1 + hydrogen atom, [H]; 94.5
- C-H: [CH2]Sc1cccc(C(=O)CCN)c1 + hydrogen atom, [H]; 94.5
- C-C: CSc1c[c]ccc1 + NCC[C]=O; 98.8
- N-H: CSc1cccc(C(=O)CC[NH])c1 + hydrogen atom, [H]; 100.7
- C-H: CSc1cc[c]c(C(=O)CCN)c1 + hydrogen atom, [H]; 112.6
- C-H: CSc1c[c]cc(C(=O)CCN)c1 + hydrogen atom, [H]; 112.8
- C-H: CSc1[c]ccc(C(=O)CCN)c1 + hydrogen atom, [H]; 112.9
- C-H: CSc1[c]c(C(=O)CCN)ccc1 + hydrogen atom, [H]; 112.9